Conformers (calculated, gas phase, atoms numbered as in the SMILES, hydrogens last, ±0.1 kcal/mol)

**N#CCC(=O)CCN**

conformer: shape, energy above the lowest (kcal/mol)
1: C2-C3-C4-O5 -138°; C3-C4-C6-C7 49°; C4-C6-C7-N8 50°; C6-C7-N8-H15 62°, 0.00
2: C2-C3-C4-O5 -149°; C3-C4-C6-C7 170°; C4-C6-C7-N8 -64°; C6-C7-N8-H15 77°, 0.03
3: C2-C3-C4-O5 -162°; C3-C4-C6-C7 84°; C4-C6-C7-N8 -59°; C6-C7-N8-H15 173°, 0.22
4: C2-C3-C4-O5 -153°; C3-C4-C6-C7 170°; C4-C6-C7-N8 -64°; C6-C7-N8-H15 -58°, 1.14
5: C2-C3-C4-O5 -152°; C3-C4-C6-C7 176°; C4-C6-C7-N8 68°; C6-C7-N8-H15 59°, 1.17

**N#C[C@H]1S[C@H](F)C[C@@H]1/C=C/c1ccccc1**

1: C7-C8-C9-C10 120°; C9-C10-C11-C12 -169°, 0.00
2: C7-C8-C9-C10 139°; C9-C10-C11-C12 -160°, 1.42
3: C7-C8-C9-C10 -112°; C9-C10-C11-C12 20°, 1.83
4: C7-C8-C9-C10 5°; C9-C10-C11-C12 -162°, 1.90
5: C7-C8-C9-C10 6°; C9-C10-C11-C12 7°, 2.41

**N#C[C@H]1S[C@H](F)C[C@@H]1/C=C\c1ccccc1**

1: C7-C8-C9-C10 136°; C9-C10-C11-C12 -139°, 0.00
2: C7-C8-C9-C10 120°; C9-C10-C11-C12 -132°, 0.70
3: C7-C8-C9-C10 -172°; C9-C10-C11-C12 -41°, 0.92

**C/N=C(\Cc1ccccc1)CC(C)(C)C**

1: N2-C3-C4-C5 -103°; C3-C4-C5-C6 34°; N2-C3-C11-C12 -86°; C3-C11-C12-C13 66°, 0.00
2: N2-C3-C4-C5 -65°; C3-C4-C5-C6 -38°; N2-C3-C11-C12 -93°; C3-C11-C12-C13 64°, 0.34
3: N2-C3-C4-C5 99°; C3-C4-C5-C6 -38°; N2-C3-C11-C12 -16°; C3-C11-C12-C13 -174°, 0.36
4: N2-C3-C4-C5 -104°; C3-C4-C5-C6 -138°; N2-C3-C11-C12 15°; C3-C11-C12-C13 174°, 0.39

**O=[N+]([O-])[C@]1(COc2cccnn2)Cc2cnccc21**

1: O1-N2-C4-C5 -117°; N2-C4-C5-O6 63°; C4-C5-O6-C7 179°; C5-O6-C7-C8 177°, 0.00
2: O1-N2-C4-C5 -63°; N2-C4-C5-O6 -63°; C4-C5-O6-C7 179°; C5-O6-C7-C8 -178°, 0.00
3: O1-N2-C4-C5 -65°; N2-C4-C5-O6 -54°; C4-C5-O6-C7 -96°; C5-O6-C7-C8 179°, 0.09
4: O1-N2-C4-C5 81°; N2-C4-C5-O6 -179°; C4-C5-O6-C7 -93°; C5-O6-C7-C8 176°, 0.36

**CN(C)CNC[Si](C)(C)n1cc(Oc2nocc2Br)nn1**

1: C1-N2-C4-N5 74°; N2-C4-N5-C6 85°; C4-N5-C6-Si7 -155°; N5-C6-Si7-C8 -44°; C6-Si7-N10-C11 -2°, 0.00
2: C1-N2-C4-N5 -64°; N2-C4-N5-C6 -175°; C4-N5-C6-Si7 177°; N5-C6-Si7-C8 -65°; C6-Si7-N10-C11 -98°, 0.01
3: C1-N2-C4-N5 170°; N2-C4-N5-C6 -73°; C4-N5-C6-Si7 168°; N5-C6-Si7-C8 57°; C6-Si7-N10-C11 -97°, 0.08
4: C1-N2-C4-N5 169°; N2-C4-N5-C6 -74°; C4-N5-C6-Si7 167°; N5-C6-Si7-C8 -62°; C6-Si7-N10-C11 -160°, 0.53
5: C1-N2-C4-N5 -65°; N2-C4-N5-C6 -178°; C4-N5-C6-Si7 174°; N5-C6-Si7-C8 176°; C6-Si7-N10-C11 179°; hydrogen bond N5-H···N21 2.27 Å, 2.19